# Bond strengths (calculated, gas phase, 298.15 K, machine-learned potential, ±0.5 kcal/mol)

## C=CCC(=NO)c1ccc(C#N)cc1

{"bond": "N-O", "radicals_formed": "C=CCC(=[N])c1ccc(C#N)cc1 + [OH] (hydroxyl radical)", "bond_dissociation_enthalpy_kcal_per_mol": 63.7}
{"bond": "C-C", "radicals_formed": "[CH2]C=C (allyl radical) + N#Cc1ccc([C]=NO)cc1", "bond_dissociation_enthalpy_kcal_per_mol": 80.4}
{"bond": "C-H", "radicals_formed": "C=C[CH]C(=NO)c1ccc(C#N)cc1 + [H] (hydrogen atom)", "bond_dissociation_enthalpy_kcal_per_mol": 82.9}
{"bond": "O-H", "radicals_formed": "C=CCC(=N[O])c1ccc(C#N)cc1 + [H] (hydrogen atom)", "bond_dissociation_enthalpy_kcal_per_mol": 84.0}
{"bond": "C-C", "radicals_formed": "[CH]=C (vinyl radical) + [CH2]C(=NO)c1ccc(C#N)cc1", "bond_dissociation_enthalpy_kcal_per_mol": 88.0}
{"bond": "C-H", "radicals_formed": "C=[C]CC(=NO)c1ccc(C#N)cc1 + [H] (hydrogen atom)", "bond_dissociation_enthalpy_kcal_per_mol": 108.1}
{"bond": "C-H", "radicals_formed": "[CH]=CCC(=NO)c1ccc(C#N)cc1 + [H] (hydrogen atom)", "bond_dissociation_enthalpy_kcal_per_mol": 111.1}
{"bond": "C-C", "radicals_formed": "C=CC[C]=NO + N#Cc1cc[c]cc1", "bond_dissociation_enthalpy_kcal_per_mol": 111.2}
{"bond": "C-H", "radicals_formed": "C=CCC(=NO)c1[c]cc(C#N)cc1 + [H] (hydrogen atom)", "bond_dissociation_enthalpy_kcal_per_mol": 113.0}
{"bond": "C-H", "radicals_formed": "C=CCC(=NO)c1c[c]c(C#N)cc1 + [H] (hydrogen atom)", "bond_dissociation_enthalpy_kcal_per_mol": 114.4}
{"bond": "C-C", "radicals_formed": "C=CCC(=NO)c1cc[c]cc1 + [C]#N", "bond_dissociation_enthalpy_kcal_per_mol": 133.9}

## COc1ccc(SC)nc1

{"bond": "C-O", "radicals_formed": "[CH3] (methyl radical) + CSc1ccc([O])cn1", "bond_dissociation_enthalpy_kcal_per_mol": 61.0}
{"bond": "C-S", "radicals_formed": "COc1ccc([S])nc1 + [CH3] (methyl radical)", "bond_dissociation_enthalpy_kcal_per_mol": 70.9}
{"bond": "C-S", "radicals_formed": "COc1cc[c]nc1 + C[S]", "bond_dissociation_enthalpy_kcal_per_mol": 84.4}
{"bond": "C-H", "radicals_formed": "[CH2]Sc1ccc(OC)cn1 + [H] (hydrogen atom)", "bond_dissociation_enthalpy_kcal_per_mol": 94.4}
{"bond": "C-H", "radicals_formed": "[CH2]Oc1ccc(SC)nc1 + [H] (hydrogen atom)", "bond_dissociation_enthalpy_kcal_per_mol": 97.9}
{"bond": "C-O", "radicals_formed": "C[O] (methoxy radical) + CSc1cc[c]cn1", "bond_dissociation_enthalpy_kcal_per_mol": 101.6}
{"bond": "C-H", "radicals_formed": "COc1[c]nc(SC)cc1 + [H] (hydrogen atom)", "bond_dissociation_enthalpy_kcal_per_mol": 106.3}
{"bond": "C-H", "radicals_formed": "COc1[c]cc(SC)nc1 + [H] (hydrogen atom)", "bond_dissociation_enthalpy_kcal_per_mol": 112.5}
{"bond": "C-H", "radicals_formed": "COc1c[c]c(SC)nc1 + [H] (hydrogen atom)", "bond_dissociation_enthalpy_kcal_per_mol": 113.2}